Geometry (computed, gas phase, Å, at the energy minimum):

13
C4H5NO3
H -1.4774 -1.6382 2.3820
N 0.9391 0.6393 -2.1321
C 1.3786 1.7141 -1.7869
O 0.3375 1.0015 0.5527
H -0.7583 -0.5263 -1.8973
O -0.6792 -1.0028 0.6431
H 0.7439 -1.3152 -1.4727
C -0.0205 -0.0186 0.0284
H -0.0213 -0.6214 2.5752
C -0.9513 -0.7590 2.0312
O 1.8643 2.7631 -1.6377
H -1.5666 0.1296 2.1401
C 0.2112 -0.3661 -1.4260
SMILES: COC(=O)CN=C=O

24
C7H15NS
H 1.7727 0.9073 -1.3192
C 1.4842 -1.8558 -1.0830
H -0.4141 0.1005 -2.9981
H 1.5919 -1.9745 -0.0058
H 2.4746 -1.6372 -1.5110
S -0.3546 1.6893 -0.7175
H -0.3416 2.6364 2.1167
C -1.0049 0.6357 1.7553
H -2.4225 1.4440 0.3592
N 0.5141 -0.8125 -1.3681
H -0.4723 1.6423 3.5770
H -1.9239 2.2698 2.7851
H 1.2704 0.2371 0.2467
H -0.2267 -0.7172 3.1763
C 0.9414 0.4367 -0.7727
H 1.1335 -2.7973 -1.5025
C 0.3126 -0.6838 -2.8003
H -1.7605 -0.1375 -0.0996
H 1.2486 -0.4356 -3.3253
H -0.6862 -1.4344 1.5298
H -0.0668 -1.6233 -3.1979
C -1.5290 0.8187 0.3643
C -0.9261 1.8615 2.6131
C -0.6148 -0.5703 2.1774
SMILES: C=C(C)CSCN(C)C

16
C5H9FS
C -0.0520 -0.6514 -1.0937
H -0.1624 -1.4845 1.4006
C 0.8663 -0.4310 -0.1522
H -0.8825 1.5325 0.7728
H -1.0928 2.1759 2.4110
S 0.6250 0.5636 2.3897
F -0.9342 0.6678 -2.8368
H -0.9633 -1.1876 -0.8521
H 1.0432 0.3375 -2.6393
C 0.7198 -0.8577 1.2678
H -1.7540 0.5833 2.0024
H 1.7638 0.1271 -0.3979
C -0.9304 1.2729 1.8277
H 1.5916 -1.4190 1.6037
C 0.1053 -0.1985 -2.5012
H 0.0567 -1.0311 -3.2027
SMILES: CSC/C=C/CF

21
C4H11O4PS
H 0.4569 -0.7375 2.1707
C 0.0233 -1.0445 1.2181
H 3.3874 -1.9618 0.0404
H -1.8331 0.0170 -2.8565
H -0.9367 3.1027 0.4739
H -0.5853 -1.1767 -2.3803
O 0.7234 -2.4018 -0.9562
P -0.3082 0.4251 0.2218
C -0.9476 -0.1620 -2.2567
H -0.9191 -1.5559 1.4124
H -2.1369 2.9293 1.7768
H 2.5048 -0.3970 -0.0213
O 0.8761 1.1286 -0.2696
H -2.5173 2.3461 0.1389
O -1.3525 0.0298 -0.8854
S 1.1164 -2.2780 0.4689
C 2.6395 -1.3324 0.5161
H -0.1649 0.5474 -2.5105
O -1.2063 1.1991 1.2640
C -1.7308 2.4789 0.8783
H 2.9110 -1.1567 1.5562
SMILES: COP(=O)(C[S@](C)=O)OC

14
C5H6N2O
H -0.8906 1.9369 0.6133
C 1.0808 -0.7654 1.1446
H -0.7229 1.4362 -1.7993
O 0.1721 1.6886 2.3217
H -1.1896 -0.1352 -2.4592
C 1.1892 -1.7264 0.1965
C -0.1985 1.3516 1.2292
N 0.4112 -1.4186 -0.9152
N 0.2069 0.1754 0.6119
C -1.0965 0.4444 -1.5465
H 1.5100 -0.6324 2.1193
H 1.7757 -2.6266 0.2293
H -2.0843 0.5545 -1.1003
C -0.1637 -0.2831 -0.6452
SMILES: Cc1nccn1C=O